Reaction thermochemistry (computed, gas phase, 298.15 K, ±3 kJ/mol)

reaction: type, reaction enthalpy (kJ/mol), Gibbs energy of reaction (kJ/mol)
CCCNc1cccc(N(C)C)c1 + ClCl -> CCCNc1cc(N(C)C)ccc1Cl + Cl: chlorination of the aromatic ring, -130, -128
CCCNc1cccc(N(C)C)c1 + ClCl -> CCC(Cl)Nc1cccc(N(C)C)c1 + Cl: chlorination of a saturated carbon, -148, -144
CCCNc1cccc(N(C)C)c1 + C -> CCC + CNc1cccc(N(C)C)c1: exchange of groups with methane, 19, 13
CCCNc1cccc(N(C)C)c1 + ClCl -> CC(Cl)CNc1cccc(N(C)C)c1 + Cl: chlorination of a saturated carbon, -137, -131
CCCNc1cccc(N(C)C)c1 + O[N+](=O)[O-] -> CCCNc1cccc(N(C)C)c1[N+](=O)[O-] + O: nitration of the aromatic ring with nitric acid, -110, -101
CCCNc1cccc(N(C)C)c1 + ClCl -> CCCNc1cccc(N(C)C)c1Cl + Cl: chlorination of the aromatic ring, -121, -113
CCCNc1cccc(N(C)C)c1 + O[N+](=O)[O-] -> CCCNc1cc(N(C)C)ccc1[N+](=O)[O-] + O: nitration of the aromatic ring with nitric acid, -152, -147
CCCNc1cccc(N(C)C)c1 + C -> CC + CCNc1cccc(N(C)C)c1: exchange of groups with methane, 11, 8